## Bonds broken and formed (computed, gas phase, 298.15 K, bond dissociation enthalpies in kJ/mol, from a machine-learned potential, ±2 kJ/mol)

CCc1csc(C(=O)OC)n1 + N (ammonia) -> CCc1csc(C(N)=O)n1 + CO (methanol)
Broken: C-O in CCc1csc(C(=O)OC)n1 417.1, N-H in N (ammonia) 448.6
Formed: C-N in CCc1csc(C(N)=O)n1 433.0, O-H in CO (methanol) 438.1
ΔH = 865.7 - 871.1 = -5.4 kJ/mol